Heats of reaction, calculated (isolated molecules, 298.15 K, ±0.6 kcal/mol)

{"reaction": "COC(O)(CC=O)c1ccc(C#N)cc1 + nitric acid (O[N+](=O)[O-]) -> COC(O)(CC=O)c1ccc(C#N)cc1[N+](=O)[O-] + water (O)", "reaction_enthalpy_kcal_per_mol": -22.9}
{"reaction": "COC(O)(CC=O)c1ccc(C#N)cc1 + hydrogen peroxide (OO) -> COC(O)(CC(=O)O)c1ccc(C#N)cc1 + water (O)", "reaction_enthalpy_kcal_per_mol": -84.7}
{"reaction": "COC(O)(CC=O)c1ccc(C#N)cc1 + hydrogen cyanide (C#N) -> COC(O)(CC(O)C#N)c1ccc(C#N)cc1", "reaction_enthalpy_kcal_per_mol": -14.1}
{"reaction": "COC(O)(CC=O)c1ccc(C#N)cc1 + methylamine (CN) -> CN=CCC(O)(OC)c1ccc(C#N)cc1 + water (O)", "reaction_enthalpy_kcal_per_mol": -7.0}
{"reaction": "NC(=O)CC=CC(=O)CO + chlorine (ClCl) -> NC(=O)CC=CC(=O)C(O)Cl + hydrogen chloride (Cl)", "reaction_enthalpy_kcal_per_mol": -31.0}
{"reaction": "NC(=O)CC=CC(=O)CO + water (O) -> NC(=O)CCC(O)C(=O)CO", "reaction_enthalpy_kcal_per_mol": -11.7}
{"reaction": "NC(=O)CC=CC(=O)CO + hydrogen ([H][H]) -> NC(=O)CC=CC(O)CO", "reaction_enthalpy_kcal_per_mol": -11.2}
{"reaction": "NC(=O)CC=CC(=O)CO -> NC(=O)CC=CC(=O)C=O + hydrogen ([H][H])", "reaction_enthalpy_kcal_per_mol": 24.3}
{"reaction": "C=CC(C)CCC=O + hydrogen chloride (Cl) -> CC(Cl)C(C)CCC=O", "reaction_enthalpy_kcal_per_mol": -16.6}
{"reaction": "C=CC(C)CCC=O + chlorine (ClCl) -> C=CC(CCl)CCC=O + hydrogen chloride (Cl)", "reaction_enthalpy_kcal_per_mol": -27.8}
{"reaction": "C=CC(C)CCC=O + hydrogen cyanide (C#N) -> C=CC(C)CCC(O)C#N", "reaction_enthalpy_kcal_per_mol": -12.5}
{"reaction": "C=CC(C)CCC=O + hydrogen bromide (Br) -> CC(CCBr)CCC=O", "reaction_enthalpy_kcal_per_mol": -15.7}
{"reaction": "CCc1cnccc1Br + methane (C) -> ethane (CC) + Cc1cnccc1Br", "reaction_enthalpy_kcal_per_mol": 2.4}
{"reaction": "CCc1cnccc1Br + chlorine (ClCl) -> CCc1c(Br)ccnc1Cl + hydrogen chloride (Cl)", "reaction_enthalpy_kcal_per_mol": -30.2}
{"reaction": "CCc1cnccc1Br + nitric acid (O[N+](=O)[O-]) -> CCc1cncc([N+](=O)[O-])c1Br + water (O)", "reaction_enthalpy_kcal_per_mol": -21.9}
{"reaction": "CCc1cnccc1Br + chlorine (ClCl) -> CC(Cl)c1cnccc1Br + hydrogen chloride (Cl)", "reaction_enthalpy_kcal_per_mol": -28.1}